# Geometry and vibrations of COC(=O)CO/C=C\[S@@](C)=O, C6H10O4S (calculated, gas phase, Å, at the energy minimum)

Vibrational wavenumbers, cm⁻¹: 31, 38, 46, 70, 111, 144, 166, 212, 235, 256, 294, 330, 338, 355, 443, 488, 584, 638, 686, 710, 718, 801, 909, 916, 958, 971, 990, 1030, 1061, 1109, 1166, 1186, 1216, 1227, 1262, 1320, 1331, 1373, 1417, 1458, 1470, 1480, 1483, 1498, 1508, 1684, 1816, 3042, 3042, 3070, 3132, 3154, 3155, 3155, 3156, 3188, 3217
Zero-point energy: 423.7 kJ/mol
Entropy at 298.15 K (vibrations below 60 cm^-1 counted as 60): 476.3 J/(mol K)
Rotational constants (GHz): 2.589, 0.406, 0.373

21
COC(=O)CO/C=C\[S@@](C)=O C6H10O4S
C -2.7810 1.5960 -2.0468
O -1.3475 1.6778 -2.0523
C -0.7486 0.9748 -1.0869
O -1.3176 0.3157 -0.2600
C 0.7565 1.1265 -1.1923
O 1.4151 0.4484 -0.1567
C 1.5297 -0.8962 -0.3290
C 1.8014 -1.6993 0.6954
S 2.0154 -1.1092 2.3586
C 0.2600 -0.9806 2.7315
O 2.5424 -2.2566 3.1349
H -3.0960 0.5675 -2.1985
H -3.1721 1.9557 -1.0994
H -3.1105 2.2250 -2.8646
H 1.0788 0.7755 -2.1763
H 1.0136 2.1796 -1.1085
H 1.4090 -1.2614 -1.3431
H 1.9482 -2.7617 0.5673
H -0.2021 -0.2946 2.0234
H 0.1800 -0.6083 3.7503
H -0.1747 -1.9747 2.6530